Computed electron affinities of radicals (gas phase, 298.15 K, from a machine-learned potential, ±0.03 eV)

| radical | anion | electron affinity (eV) |
| --- | --- | --- |
| [CH2]C(=O)c1csc(OC)n1 | [CH2-]C(=O)c1csc(OC)n1 | 2.067 |
| [C]#CC1CCCC(c2ccccc2)N1 | [C-]#CC1CCCC(c2ccccc2)N1 | 3.020 |
| C#CC1CCCC(c2ccccc2)[N]1 | C#CC1CCCC(c2ccccc2)[N-]1 | 1.454 |
| CS[CH]C(=O)C(=O)Cc1ccc([N+](=O)[O-])cc1 | CS[CH-]C(=O)C(=O)Cc1ccc([N+](=O)[O-])cc1 | 2.641 |
| CSCC(=O)C(=O)[CH]c1ccc([N+](=O)[O-])cc1 | CSCC(=O)C(=O)[CH-]c1ccc([N+](=O)[O-])cc1 | 3.200 |